Geometry (calculated, gas phase, Å, at the energy minimum):

45
C16H21N3O5
C 0.377 0.688 4.951
H -3.224 -0.914 -2.701
O -0.239 2.119 1.105
C 0.812 -1.108 -1.481
C -0.795 -0.191 1.602
H -2.664 1.997 -1.683
H 1.974 -0.171 1.558
H -0.077 1.186 5.806
C -1.522 1.214 -4.333
H -0.901 1.618 3.491
H 3.798 -0.080 -2.318
H -1.411 -1.924 -0.719
H 1.258 1.251 4.651
C -0.358 -1.648 -2.291
C -1.056 -0.542 -3.039
H 0.686 -0.310 5.253
N 1.883 -0.819 -2.229
H -0.017 -3.278 0.629
H -1.589 2.072 -4.977
O -2.706 0.699 -3.906
H 0.085 -2.325 -3.023
H -1.808 -0.471 1.920
H 4.091 0.996 1.114
C -0.175 -2.512 1.385
C 3.059 -0.024 -0.296
H 0.566 0.676 -4.017
H -1.094 -2.736 1.926
C -2.398 -0.374 -3.122
H -0.966 2.459 -1.398
O -1.803 1.060 -0.116
N 4.233 0.480 0.262
C 2.962 -0.295 -1.661
H 4.806 0.999 -0.384
C 0.820 -0.884 -0.098
C -1.922 2.238 -0.931
H 0.658 -2.511 2.090
C -0.481 0.502 -3.841
C -0.606 0.616 3.810
C -0.890 1.142 0.847
C 1.962 -0.349 0.492
O 0.026 -0.066 2.734
N -0.329 -1.220 0.707
H -2.236 3.081 -0.322
O -1.283 -2.410 -1.547
H -1.508 0.065 4.102
SMILES: CCO[C@@H](C(=O)OC)N(C)c1cc(N)cnc1[C@@H](O)c1ccoc1

30
C9H19NS
C -2.383 -1.183 -1.187
H -0.866 -2.702 -2.505
H 2.422 0.255 2.823
C 1.877 -0.255 2.028
H 0.886 -0.496 2.412
C 1.129 1.953 1.034
H -1.087 1.148 -2.292
H -0.574 1.211 2.137
H -0.850 2.755 1.362
H -2.771 -1.753 -2.029
H 1.305 2.615 0.186
H 0.704 -2.060 -2.051
N -0.959 -0.953 -1.388
H 1.324 0.446 -1.323
C -1.040 1.055 0.061
H 2.386 -1.197 1.821
H 1.562 2.431 1.915
C -0.356 -0.291 -0.226
C -0.372 1.783 1.227
H -0.288 -2.904 -0.841
H -2.588 -1.748 -0.264
C -0.312 -2.218 -1.703
C 1.152 -0.112 -0.399
H -0.537 -0.913 0.671
H -2.925 -0.241 -1.148
H -2.077 0.873 0.338
H 2.849 0.821 0.477
H 1.630 -1.085 -0.509
S -1.058 2.151 -1.401
C 1.818 0.614 0.775
SMILES: C[C@@H]1CC[C@@H](S)[C@@H](N(C)C)C1

30
C9H19NS
H 1.360 -1.767 -0.805
H 0.263 -1.356 1.328
C -0.677 -0.029 -0.089
H -1.362 -0.830 2.452
H -2.759 1.670 -0.566
C -2.954 0.772 0.015
H -3.767 0.994 0.702
C -2.154 -0.654 1.731
C 0.537 -0.504 0.707
H 3.713 -1.698 0.015
N -1.779 0.387 0.785
S 0.106 2.654 -0.216
H 1.165 1.508 -2.594
H 0.859 0.300 1.374
C -0.291 1.089 -1.069
H -3.035 -0.325 2.279
C 2.883 -1.383 0.647
H -0.730 2.436 0.810
H -2.396 -1.606 1.232
H 2.612 -2.219 1.293
H -1.133 1.286 -1.729
H 2.887 -0.120 -1.799
H -3.286 -0.027 -0.667
C 0.893 0.676 -1.942
H 2.485 1.040 -0.540
C 2.090 0.209 -1.129
H 0.557 -0.138 -2.592
C 1.699 -0.924 -0.191
H 3.235 -0.568 1.282
H -1.017 -0.872 -0.723
SMILES: C[C@@H]1CC[C@H](S)[C@H](N(C)C)C1

34
C14H18O2
H -3.669 1.259 -2.387
C 2.155 -0.479 -0.621
H 0.674 -1.563 -3.577
C -1.302 1.940 0.744
C 2.183 -1.011 0.791
H 2.603 0.953 1.662
H 1.798 -0.194 -3.330
H -1.192 -1.824 -0.035
C -0.261 -0.233 1.049
C 2.728 -0.101 1.912
H -1.353 2.999 0.956
H 0.387 1.596 1.987
H 1.086 0.110 3.461
C -4.133 1.710 -1.507
C 1.436 -1.398 -1.585
O -3.161 2.253 -0.637
C 0.997 -0.787 -2.889
C 1.594 -0.613 2.826
H -4.744 0.961 -0.999
H 3.174 -0.344 -1.001
H -2.933 -0.437 -1.049
O 1.216 -2.560 -1.316
H 3.754 -0.265 2.236
C -0.329 1.139 1.317
H 1.683 0.506 -0.662
H 1.924 -1.448 3.442
C 0.830 -1.121 1.578
H -4.759 2.540 -1.814
H 0.452 -2.139 1.645
H 0.164 -0.110 -2.685
H 2.672 -1.984 0.810
C -2.247 1.387 -0.121
C -2.208 0.023 -0.395
C -1.219 -0.766 0.191
SMILES: COc1ccc([C@@H]2CC[C@@H]2CC(C)=O)cc1

21
C5H12N2O2
H -0.915 -0.674 -1.961
C -1.212 -0.230 1.757
C 1.552 0.157 -0.905
H 0.773 0.592 1.576
H -1.826 -0.948 1.218
H -1.168 1.454 -0.062
N -1.870 1.083 1.654
N -0.659 -0.981 -1.032
H 1.195 -0.633 -2.929
C 0.122 0.073 -0.401
H -1.447 1.739 2.299
H -1.116 -0.572 2.791
C 0.163 -0.186 1.109
O 2.212 -1.093 -1.118
H -2.845 1.011 1.907
H 2.158 0.903 -0.401
H 0.669 -1.138 1.277
H -0.096 -1.820 -1.120
C 1.942 -0.249 -2.248
H 2.819 0.194 -2.701
O -0.451 1.317 -0.709
SMILES: NCC[C@@](N)(O)[C@@H]1CO1